**Isomers of C13H14O3, calculated (gas phase, 298.15 K, ±0.3 kcal/mol)**

| isomer | relative enthalpy (kcal/mol) |
| --- | --- |
| CC(=O)CCC(=O)/C=C\Oc1ccccc1 | 2.5 |
| CC(=O)CCC(=O)/C=C/Oc1ccccc1 | 0.0 |